## Conformers (calculated, isolated molecules, atoms numbered as in the SMILES, hydrogens last, machine-learned potential, ±0.1 kcal/mol)

### COc1cncc(CN[C@@H]2CCC[C@@H](C(C)(C)CN(C)C)O2)n1

| conformer | shape | energy above the lowest (kcal/mol) |
| --- | --- | --- |
| 1 | C1-O2-C3-C4 -179°; C6-C7-C8-N9 148°; C7-C8-N9-C10 -94°; C8-N9-C10-C11 -174°; C13-C14-C15-C16 62°; N9 on C10 axial; C15 on C14 equatorial | 0.00 |
| 2 | C1-O2-C3-C4 -178°; C6-C7-C8-N9 31°; C7-C8-N9-C10 71°; C8-N9-C10-C11 175°; C13-C14-C15-C16 65°; N9 on C10 axial; C15 on C14 equatorial | 1.09 |
| 3 | C1-O2-C3-C4 178°; C6-C7-C8-N9 -140°; C7-C8-N9-C10 -160°; C8-N9-C10-C11 -72°; C13-C14-C15-C16 61°; N9 on C10 axial; C15 on C14 equatorial | 3.75 |
| 4 | C1-O2-C3-C4 -179°; C6-C7-C8-N9 103°; C7-C8-N9-C10 179°; C8-N9-C10-C11 177°; C13-C14-C15-C16 -178°; N9 on C10 axial; C15 on C14 equatorial | 4.51 |
| 5 | C1-O2-C3-C4 180°; C6-C7-C8-N9 -93°; C7-C8-N9-C10 -59°; C8-N9-C10-C11 -66°; C13-C14-C15-C16 179°; N9 on C10 axial; C15 on C14 equatorial | 6.00 |

### COc1cncc(CN[C@@H]2CCC[C@H](C(C)(C)CN(C)C)O2)n1

| conformer | shape | energy above the lowest (kcal/mol) |
| --- | --- | --- |
| 1 | C1-O2-C3-C4 -178°; C6-C7-C8-N9 82°; C7-C8-N9-C10 72°; C8-N9-C10-C11 180°; C13-C14-C15-C16 164°; N9 on C10 equatorial; C15 on C14 equatorial | 0.00 |
| 2 | C1-O2-C3-C4 -179°; C6-C7-C8-N9 131°; C7-C8-N9-C10 171°; C8-N9-C10-C11 -170°; C13-C14-C15-C16 -174°; N9 on C10 equatorial; C15 on C14 equatorial | 2.04 |
| 3 | C1-O2-C3-C4 179°; C6-C7-C8-N9 -100°; C7-C8-N9-C10 -175°; C8-N9-C10-C11 -69°; C13-C14-C15-C16 47°; N9 on C10 equatorial; C15 on C14 equatorial | 5.78 |
| 4 | C1-O2-C3-C4 -179°; C6-C7-C8-N9 103°; C7-C8-N9-C10 176°; C8-N9-C10-C11 178°; C13-C14-C15-C16 -66° | 6.78 |
| 5 | C1-O2-C3-C4 -178°; C6-C7-C8-N9 93°; C7-C8-N9-C10 68°; C8-N9-C10-C11 -179°; C13-C14-C15-C16 -66° | 7.03 |

### COc1cncc2c(/C=N/O)cccc12

| conformer | shape | energy above the lowest (kcal/mol) |
| --- | --- | --- |
| 1 | C1-O2-C3-C4 0°; C7-C8-C9-N10 0°; C9-N10-O11-H22 -180° | 0.00 |
| 2 | C1-O2-C3-C4 0°; C7-C8-C9-N10 -157°; C9-N10-O11-H22 -178° | 0.07 |
| 3 | C1-O2-C3-C4 0°; C7-C8-C9-N10 179°; C9-N10-O11-H22 179° | 0.19 |

### COc1cncc2c(C=O)c(OC(=O)n3cncn3)oc12

| conformer | shape | energy above the lowest (kcal/mol) |
| --- | --- | --- |
| 1 | C1-O2-C3-C4 0°; C7-C8-C9-O10 0°; C8-C11-O12-C13 111°; C11-O12-C13-O14 -3°; O12-C13-N15-C16 -180° | 0.00 |
| 2 | C1-O2-C3-C4 0°; C7-C8-C9-O10 -180°; C8-C11-O12-C13 61°; C11-O12-C13-O14 19°; O12-C13-N15-C16 -179° | 0.21 |
| 3 | C1-O2-C3-C4 0°; C7-C8-C9-O10 1°; C8-C11-O12-C13 -106°; C11-O12-C13-O14 5°; O12-C13-N15-C16 2° | 1.24 |

### COc1cncc2c1[C@@H]([Si](C)(C)CC(F)(F)F)[C@@H]2Cl

| conformer | shape | energy above the lowest (kcal/mol) |
| --- | --- | --- |
| 1 | C1-O2-C3-C4 -1°; C8-C9-Si10-C11 43°; C9-Si10-C13-C14 164°; Si10-C13-C14-F15 172° | 0.00 |
| 2 | C1-O2-C3-C4 -3°; C8-C9-Si10-C11 46°; C9-Si10-C13-C14 -73°; Si10-C13-C14-F15 54° | 0.03 |
| 3 | C1-O2-C3-C4 -1°; C8-C9-Si10-C11 43°; C9-Si10-C13-C14 179°; Si10-C13-C14-F15 61° | 0.07 |
| 4 | C1-O2-C3-C4 -1°; C8-C9-Si10-C11 -76°; C9-Si10-C13-C14 -178°; Si10-C13-C14-F15 -60° | 0.58 |
| 5 | C1-O2-C3-C4 -1°; C8-C9-Si10-C11 -76°; C9-Si10-C13-C14 71°; Si10-C13-C14-F15 -55° | 0.75 |

### COc1cncc2c1[C@@H]([Si](C)(C)CC(F)(F)F)[C@H]2Cl

| conformer | shape | energy above the lowest (kcal/mol) |
| --- | --- | --- |
| 1 | C1-O2-C3-C4 -1°; C8-C9-Si10-C11 41°; C9-Si10-C13-C14 46°; Si10-C13-C14-F15 57° | 0.00 |
| 2 | C1-O2-C3-C4 -3°; C8-C9-Si10-C11 168°; C9-Si10-C13-C14 -74°; Si10-C13-C14-F15 54° | 0.01 |
| 3 | C1-O2-C3-C4 0°; C8-C9-Si10-C11 166°; C9-Si10-C13-C14 -174°; Si10-C13-C14-F15 -56° | 0.51 |
| 4 | C1-O2-C3-C4 0°; C8-C9-Si10-C11 -77°; C9-Si10-C13-C14 -176°; Si10-C13-C14-F15 -179° | 0.68 |
| 5 | C1-O2-C3-C4 -1°; C8-C9-Si10-C11 -77°; C9-Si10-C13-C14 172°; Si10-C13-C14-F15 177° | 0.92 |